**Proton affinities (computed, gas phase, 298.15 K, ±0.5 kcal/mol)**

**CNc1ccc([Si](C)(C)CC=NO)o1**

ion formed: atom | proton affinity (kcal/mol)
CNc1ccc([Si](C)(C)CC=[NH+]O)o1: N | 224.3
C[NH2+]c1ccc([Si](C)(C)CC=NO)o1: N | 220.6

**C=CCCOS(C)(=O)=O**

C=CCCOS(C)(=O)=[OH+]: O | 198.6
C=CCC[OH+]S(C)(=O)=O: O | 184.1